Calculated electron affinities of radicals (isolated molecules, 298.15 K, ±0.5 kcal/mol)

{"radical": "COC(=O)[C](N)C(=O)NCF", "anion": "COC(=O)[C-](N)C(=O)NCF", "electron_affinity_kcal_per_mol": 44.6}
{"radical": "COC(=O)C([NH])C(=O)NCF", "anion": "COC(=O)C([NH-])C(=O)NCF", "electron_affinity_kcal_per_mol": 49.0}
{"radical": "COC(=O)C(N)C(=O)[N]CF", "anion": "COC(=O)C(N)C(=O)[N-]CF", "electron_affinity_kcal_per_mol": 80.8}